Geometry (calculated, gas phase, Å, at the energy minimum)

F[C@H]1CO[C@H]2CCCC[C@H]12, C8H13FO:

23
F[C@H]1CO[C@H]2CCCC[C@H]12 C8H13FO
F -1.58 0.09 -2.73
C -0.82 0.77 -1.79
C -1.68 1.77 -1.00
O -1.64 1.37 0.37
C -0.39 0.72 0.51
C -0.22 -0.07 1.78
C 1.14 -0.77 1.72
C 1.32 -1.62 0.45
C 1.06 -0.82 -0.83
C -0.30 -0.16 -0.71
H -0.02 1.27 -2.34
H -1.28 2.78 -1.09
H -2.71 1.75 -1.34
H 0.41 1.48 0.47
H -0.29 0.57 2.66
H -1.03 -0.81 1.84
H 1.92 -0.00 1.74
H 1.28 -1.39 2.60
H 2.32 -2.05 0.44
H 0.61 -2.45 0.49
H 1.83 -0.05 -0.95
H 1.12 -1.47 -1.70
H -1.07 -0.94 -0.59

Rotational constants (GHz): 2.267, 1.088, 0.800

F[C@H]1CO[C@H]2CCCC[C@@H]12, C8H13FO:

23
F[C@H]1CO[C@H]2CCCC[C@@H]12 C8H13FO
F -1.56 -0.37 -2.53
C -0.33 -0.68 -1.98
C 0.67 0.47 -2.19
O 1.29 0.70 -0.93
C 1.05 -0.45 -0.12
C 1.31 -0.12 1.33
C 0.26 0.83 1.91
C -1.15 0.29 1.66
C -1.39 0.12 0.17
C -0.38 -0.84 -0.46
H -0.00 -1.60 -2.47
H 1.42 0.21 -2.93
H 0.15 1.37 -2.50
H 1.74 -1.25 -0.43
H 2.31 0.31 1.42
H 1.30 -1.05 1.90
H 0.43 0.97 2.98
H 0.35 1.81 1.44
H -1.89 0.96 2.08
H -1.26 -0.68 2.17
H -2.40 -0.24 -0.03
H -1.31 1.10 -0.31
H -0.60 -1.86 -0.17

Rotational constants (GHz): 2.284, 1.173, 0.910

F[C@H]1CO[C@H]2COC[C@H]12, C6H9FO2:

18
F[C@H]1CO[C@H]2COC[C@H]12 C6H9FO2
F -1.43 1.93 -1.30
C -0.74 1.38 -0.24
C -1.73 0.76 0.79
O -1.30 -0.58 1.07
C 0.06 -0.56 0.70
C 0.83 -1.80 0.32
O 1.88 -1.26 -0.51
C 1.53 0.06 -0.99
C 0.07 0.18 -0.62
H -0.15 2.18 0.20
H -2.74 0.72 0.37
H -1.75 1.34 1.72
H 0.65 0.00 1.44
H 1.29 -2.33 1.15
H 0.19 -2.49 -0.25
H 1.72 0.08 -2.06
H 2.15 0.80 -0.49
H -0.54 -0.41 -1.31

Rotational constants (GHz): 2.899, 1.419, 1.026

F[C@H]1CSCC[C@H]2CS[C@@H]21, C7H11FS2:

21
F[C@H]1CSCC[C@H]2CS[C@@H]21 C7H11FS2
F -2.33 -1.17 1.59
C -1.26 -1.13 0.69
C -1.86 -1.02 -0.70
S -0.65 -0.97 -2.05
C -0.01 0.71 -1.85
C 1.16 0.86 -0.88
C 1.02 0.03 0.38
C 1.79 0.47 1.63
S 0.41 -0.07 2.72
C -0.37 0.02 1.06
H -0.71 -2.07 0.80
H -2.48 -1.89 -0.89
H -2.49 -0.13 -0.76
H 0.27 1.04 -2.84
H -0.85 1.33 -1.53
H 2.09 0.58 -1.38
H 1.25 1.92 -0.62
H 1.27 -1.00 0.17
H 2.73 -0.03 1.82
H 1.93 1.55 1.69
H -0.91 0.97 0.95

Rotational constants (GHz): 1.399, 0.865, 0.576